## Electron affinities of radicals (calculated, isolated molecules, 298.15 K, ±2 kJ/mol)

| radical | anion | electron affinity (kJ/mol) |
| --- | --- | --- |
| CS(=O)(=O)[CH]Nc1cccc(C2CC2)c1 | CS(=O)(=O)[CH-]Nc1cccc(C2CC2)c1 | 169 |
| CS(=O)(=O)[CH]Nc1cccc(N)c1 | CS(=O)(=O)[CH-]Nc1cccc(N)c1 | 171 |
| CS(=O)(=O)CNc1cccc([NH])c1 | CS(=O)(=O)CNc1cccc([NH-])c1 | 204 |
| CS(=O)(=O)C[N]c1cccc(N)c1 | CS(=O)(=O)C[N-]c1cccc(N)c1 | 222 |
| CS(=O)(=O)C[N]c1cccc(C2CC2)c1 | CS(=O)(=O)C[N-]c1cccc(C2CC2)c1 | 223 |
| [CH2]S(=O)(=O)CNc1cccc(C2CC2)c1 | [CH2-]S(=O)(=O)CNc1cccc(C2CC2)c1 | 234 |
| [CH2]S(=O)(=O)CNc1cccc(N)c1 | [CH2-]S(=O)(=O)CNc1cccc(N)c1 | 236 |